# Acidities (calculated, isolated molecules, 298.15 K, ±0.02 eV)

## N#CCS(=O)(=O)NCCN

ion formed,atom,deprotonation enthalpy (eV)
N#CCS(=O)(=O)[N-]CCN,N,14.421
N#C[CH-]S(=O)(=O)NCCN,C,14.690

## CN(C)C1CCN1

ion formed,atom,deprotonation enthalpy (eV)
CN(C)C1CC[N-]1,N,16.896

## O=P(O)(O)C1CCCCC1

ion formed,atom,deprotonation enthalpy (eV)
O=P([O-])(O)C1CCCCC1,O,14.382